# Proton affinities (calculated, gas phase, 298.15 K, ±0.02 eV)

## NCc1cccnc1O

ion formed	atom	proton affinity (eV)
NCc1ccc[nH+]c1O	N	10.117
[NH3+]Cc1cccnc1O	N	9.676

## NCc1cccnc1S

ion formed	atom	proton affinity (eV)
NCc1ccc[nH+]c1S	N	9.920
[NH3+]Cc1cccnc1S	N	9.541
NCc1cccnc1[SH2+]	S	8.208

## NCc1ncccc1-c1ccccc1

ion formed	atom	proton affinity (eV)
NCc1[nH+]cccc1-c1ccccc1	N	10.314
[NH3+]Cc1ncccc1-c1ccccc1	N	10.046

## NCc1ncccc1F

ion formed	atom	proton affinity (eV)
NCc1[nH+]cccc1F	N	9.933
[NH3+]Cc1ncccc1F	N	9.760

## Nc1cccnc1Br

ion formed	atom	proton affinity (eV)
Nc1ccc[nH+]c1Br	N	9.621
[NH3+]c1cccnc1Br	N	8.789

## Nc1cccnc1C1CC1

ion formed	atom	proton affinity (eV)
Nc1ccc[nH+]c1C1CC1	N	10.130
[NH3+]c1cccnc1C1CC1	N	9.082